# Computed reaction enthalpies from bond strengths (isolated molecules, 298.15 K, bond dissociation enthalpies in kcal/mol, ±0.5 kcal/mol)

NC(=O)CCCCCO + OO -> OCCO + NC(=O)CCCO: ΔH -51.7 kcal/mol
  broken: C-C in NC(=O)CCCCCO 90.2, O-O in OO 50.1
  formed: C-O in OCCO 95.7, C-O in NC(=O)CCCO 96.3

NC(=O)CCCCCl + BrBr -> NC(=O)CCBr + ClCCBr: ΔH -5.1 kcal/mol
  broken: C-C in NC(=O)CCCCCl 89.9, Br-Br in BrBr 46.0
  formed: C-Br in NC(=O)CCBr 70.9, C-Br in ClCCBr 70.1

NC(=O)CCCCF + O -> OCCF + CCC(N)=O: ΔH 12.5 kcal/mol
  broken: C-C in NC(=O)CCCCF 91.0, O-H in O 118.6
  formed: C-O in OCCF 95.5, C-H in CCC(N)=O 101.6

NC(=O)CCCc1ccc(N)cc1 + Br -> NC(=O)CBr + CCc1ccc(N)cc1: ΔH 7.3 kcal/mol
  broken: C-C in NC(=O)CCCc1ccc(N)cc1 87.9, Br-H in Br 87.2
  formed: C-Br in NC(=O)CBr 66.2, C-H in CCc1ccc(N)cc1 101.6